# Bonds broken and formed (calculated, isolated molecules, 298.15 K, bond dissociation enthalpies in kcal/mol, machine-learned potential, ±0.5 kcal/mol)

C#Cc1nc(O)cs1 + hydrogen sulfide, S -> C#Cc1nc(S)cs1 + water, O
Broken: C-O in C#Cc1nc(O)cs1 115.7, S-H in hydrogen sulfide, S 90.9
Formed: C-S in C#Cc1nc(S)cs1 89.5, O-H in water, O 118.6
ΔH = 206.6 - 208.1 = -1.5 kcal/mol

C=Cc1csc(Br)n1 + methane, C -> Cc1csc(Br)n1 + ethylene, C=C
Broken: C-C in C=Cc1csc(Br)n1 120.3, C-H in methane, C 104.7
Formed: C-C in Cc1csc(Br)n1 107.6, C-H in ethylene, C=C 110.5
ΔH = 225.0 - 218.1 = 6.9 kcal/mol